Relaxed molecules: computed positions (Å); atoms in no particular order

atom	x (Å)	y (Å)	z (Å)
H1	2.83	-3.31	-0.42
H2	-2.32	2.21	0.41
C3	2.54	-2.35	0.00
N4	1.85	-0.31	-1.12
H5	-0.88	2.08	2.47
C6	1.63	-1.65	-0.97
H7	-2.31	-0.69	0.66
O8	0.46	2.01	0.37
N9	-0.38	0.60	-1.19
F10	-1.02	0.09	2.52
H11	-1.14	-0.03	-1.39
C12	-0.46	1.33	-0.06
H13	3.43	-1.77	0.24
F14	-2.73	1.42	2.81
O15	0.75	-2.23	-1.59
H16	0.71	-0.01	-2.82
H17	2.39	0.17	-0.43
N18	-2.62	0.16	0.21
C19	0.89	0.47	-1.87
C20	-1.55	1.29	2.15
C21	-1.81	1.28	0.65
H22	-3.59	0.31	0.48
H23	1.31	1.46	-2.02
H24	1.99	-2.54	0.92

Bonds of each atom but hydrogen, with their lengths:
C3: H1 1.09, C6 1.50, H13 1.09, H24 1.09
N4: C6 1.37, H17 1.00, C19 1.45
C6: C3 1.50, N4 1.37, O15 1.22
O8: C12 1.22
N9: H11 1.01, C12 1.35, C19 1.45
F10: C20 1.36
C12: O8 1.22, N9 1.35, C21 1.53
F14: C20 1.36
O15: C6 1.22
N18: H7 1.01, C21 1.45, H22 1.02
C19: N4 1.45, N9 1.45, H16 1.08, H23 1.09
C20: H5 1.08, F10 1.36, F14 1.36, C21 1.52
C21: H2 1.09, C12 1.53, N18 1.45, C20 1.52

Double bonds: C6=O15, O8=C12

C21 [C@@H]: H2, N18, C20 clockwise seen from C12

SMILES: CC(=O)NCNC(=O)[C@@H](N)C(F)F

Atoms in the order of the SMILES: C3, C6, O15, N4, C19, N9, C12, O8, C21, N18, C20, F10, F14

atom	x (Å)	y (Å)	z (Å)
H1	0.65	2.50	0.24
H2	1.50	1.13	2.04
C3	-1.89	-1.59	0.24
C4	1.07	0.65	1.18
O5	0.05	1.04	-0.98
C6	-1.04	-1.03	-0.41
C7	-0.02	-0.36	-1.21
H8	-0.25	-0.47	-2.27
C9	0.61	1.43	0.19
H10	-2.64	-2.07	0.82
H11	0.96	-0.81	-1.03
H12	1.00	-0.42	1.18

Bonds of each atom but hydrogen, with their lengths:
C3: C6 1.21, H10 1.06
C4: H2 1.07, C9 1.34, H12 1.07
O5: C7 1.42, C9 1.35
C6: C3 1.21, C7 1.46
C7: O5 1.42, C6 1.46, H8 1.09, H11 1.09
C9: H1 1.07, C4 1.34, O5 1.35

Double bond: C4=C9
Triple bond: C3#C6

SMILES: C#CCOC=C

Atoms in the order of the SMILES: C3, C6, C7, O5, C9, C4